Computed enthalpies of homolysis (gas phase, 298.15 K, some bonds left out, ±2 kJ/mol)

CC(=O)C=C(O)CN

{"bond": "C-O", "radicals_formed": "CC(=O)C=[C]CN + hydroxyl radical ([OH])", "enthalpy_of_homolysis_kj_per_mol": 499}
{"bond": "C-H", "radicals_formed": "CC(=O)[C]=C(O)CN + hydrogen atom ([H])", "enthalpy_of_homolysis_kj_per_mol": 486}
{"bond": "C-C", "radicals_formed": "acetyl radical (C[C]=O) + [CH]=C(O)CN", "enthalpy_of_homolysis_kj_per_mol": 453}
{"bond": "N-H", "radicals_formed": "CC(=O)C=C(O)C[NH] + hydrogen atom ([H])", "enthalpy_of_homolysis_kj_per_mol": 419}
{"bond": "C-H", "radicals_formed": "[CH2]C(=O)C=C(O)CN + hydrogen atom ([H])", "enthalpy_of_homolysis_kj_per_mol": 402}
{"bond": "O-H", "radicals_formed": "CC(=O)C=C([O])CN + hydrogen atom ([H])", "enthalpy_of_homolysis_kj_per_mol": 395}
{"bond": "C-C", "radicals_formed": "methyl radical ([CH3]) + NCC(O)=C[C]=O", "enthalpy_of_homolysis_kj_per_mol": 372}
{"bond": "C-H", "radicals_formed": "CC(=O)C=C(O)[CH]N + hydrogen atom ([H])", "enthalpy_of_homolysis_kj_per_mol": 315}
{"bond": "C-N", "radicals_formed": "[CH2]C(O)=CC(C)=O + amino radical ([NH2])", "enthalpy_of_homolysis_kj_per_mol": 310}

CC(=O)C=C(O)F

{"bond": "C-O", "radicals_formed": "CC(=O)C=[C]F + hydroxyl radical ([OH])", "enthalpy_of_homolysis_kj_per_mol": 542}
{"bond": "C-C", "radicals_formed": "acetyl radical (C[C]=O) + [CH]=C(O)F", "enthalpy_of_homolysis_kj_per_mol": 480}
{"bond": "C-C", "radicals_formed": "methyl radical ([CH3]) + O=[C]C=C(O)F", "enthalpy_of_homolysis_kj_per_mol": 382}
{"bond": "O-H", "radicals_formed": "CC(=O)C=C([O])F + hydrogen atom ([H])", "enthalpy_of_homolysis_kj_per_mol": 365}

CC(=O)C=C(O)O

{"bond": "C-H", "radicals_formed": "CC(=O)[C]=C(O)O + hydrogen atom ([H])", "enthalpy_of_homolysis_kj_per_mol": 491}
{"bond": "C-C", "radicals_formed": "acetyl radical (C[C]=O) + [CH]=C(O)O", "enthalpy_of_homolysis_kj_per_mol": 483}
{"bond": "C-H", "radicals_formed": "[CH2]C(=O)C=C(O)O + hydrogen atom ([H])", "enthalpy_of_homolysis_kj_per_mol": 400}
{"bond": "C-C", "radicals_formed": "methyl radical ([CH3]) + O=[C]C=C(O)O", "enthalpy_of_homolysis_kj_per_mol": 371}
{"bond": "O-H", "radicals_formed": "CC(=O)C=C([O])O + hydrogen atom ([H])", "enthalpy_of_homolysis_kj_per_mol": 353}

CC(=O)C=C(O)OC(F)(F)F

{"bond": "C-F", "radicals_formed": "CC(=O)C=C(O)O[C](F)F + fluorine atom ([F])", "enthalpy_of_homolysis_kj_per_mol": 529}
{"bond": "C-O", "radicals_formed": "CC(=O)C=[C]OC(F)(F)F + hydroxyl radical ([OH])", "enthalpy_of_homolysis_kj_per_mol": 524}
{"bond": "C-H", "radicals_formed": "CC(=O)[C]=C(O)OC(F)(F)F + hydrogen atom ([H])", "enthalpy_of_homolysis_kj_per_mol": 495}
{"bond": "C-C", "radicals_formed": "acetyl radical (C[C]=O) + [CH]=C(O)OC(F)(F)F", "enthalpy_of_homolysis_kj_per_mol": 472}
{"bond": "C-H", "radicals_formed": "[CH2]C(=O)C=C(O)OC(F)(F)F + hydrogen atom ([H])", "enthalpy_of_homolysis_kj_per_mol": 401}
{"bond": "C-C", "radicals_formed": "methyl radical ([CH3]) + O=[C]C=C(O)OC(F)(F)F", "enthalpy_of_homolysis_kj_per_mol": 382}
{"bond": "O-H", "radicals_formed": "CC(=O)C=C([O])OC(F)(F)F + hydrogen atom ([H])", "enthalpy_of_homolysis_kj_per_mol": 362}
{"bond": "C-O", "radicals_formed": "CC(=O)C=C([O])O + F[C](F)F", "enthalpy_of_homolysis_kj_per_mol": 308}

CC(=O)C=C(O)Oc1ccccc1

{"bond": "C-O", "radicals_formed": "CC(=O)C=[C]Oc1ccccc1 + hydroxyl radical ([OH])", "enthalpy_of_homolysis_kj_per_mol": 522}
{"bond": "C-H", "radicals_formed": "CC(=O)[C]=C(O)Oc1ccccc1 + hydrogen atom ([H])", "enthalpy_of_homolysis_kj_per_mol": 494}
{"bond": "C-C", "radicals_formed": "acetyl radical (C[C]=O) + [CH]=C(O)Oc1ccccc1", "enthalpy_of_homolysis_kj_per_mol": 484}
{"bond": "C-H", "radicals_formed": "CC(=O)C=C(O)Oc1[c]cccc1 + hydrogen atom ([H])", "enthalpy_of_homolysis_kj_per_mol": 481}
{"bond": "C-H", "radicals_formed": "CC(=O)C=C(O)Oc1cc[c]cc1 + hydrogen atom ([H])", "enthalpy_of_homolysis_kj_per_mol": 475}
{"bond": "C-H", "radicals_formed": "CC(=O)C=C(O)Oc1c[c]ccc1 + hydrogen atom ([H])", "enthalpy_of_homolysis_kj_per_mol": 473}
{"bond": "C-H", "radicals_formed": "[CH2]C(=O)C=C(O)Oc1ccccc1 + hydrogen atom ([H])", "enthalpy_of_homolysis_kj_per_mol": 400}
{"bond": "C-C", "radicals_formed": "methyl radical ([CH3]) + O=[C]C=C(O)Oc1ccccc1", "enthalpy_of_homolysis_kj_per_mol": 377}
{"bond": "O-H", "radicals_formed": "CC(=O)C=C([O])Oc1ccccc1 + hydrogen atom ([H])", "enthalpy_of_homolysis_kj_per_mol": 366}
{"bond": "C-O", "radicals_formed": "CC(=O)C=C([O])O + phenyl radical ([c]1ccccc1)", "enthalpy_of_homolysis_kj_per_mol": 322}

CC(=O)C=C(O)P(C)C

{"bond": "C-H", "radicals_formed": "CC(=O)[C]=C(O)P(C)C + hydrogen atom ([H])", "enthalpy_of_homolysis_kj_per_mol": 481}
{"bond": "C-O", "radicals_formed": "CC(=O)C=[C]P(C)C + hydroxyl radical ([OH])", "enthalpy_of_homolysis_kj_per_mol": 464}
{"bond": "C-C", "radicals_formed": "acetyl radical (C[C]=O) + [CH]=C(O)P(C)C", "enthalpy_of_homolysis_kj_per_mol": 443}
{"bond": "C-H", "radicals_formed": "[CH2]P(C)C(O)=CC(C)=O + hydrogen atom ([H])", "enthalpy_of_homolysis_kj_per_mol": 415}
{"bond": "C-H", "radicals_formed": "[CH2]C(=O)C=C(O)P(C)C + hydrogen atom ([H])", "enthalpy_of_homolysis_kj_per_mol": 402}
{"bond": "O-H", "radicals_formed": "CC(=O)C=C([O])P(C)C + hydrogen atom ([H])", "enthalpy_of_homolysis_kj_per_mol": 394}
{"bond": "C-C", "radicals_formed": "methyl radical ([CH3]) + CP(C)C(O)=C[C]=O", "enthalpy_of_homolysis_kj_per_mol": 372}
{"bond": "C-P", "radicals_formed": "C[P]C(O)=CC(C)=O + methyl radical ([CH3])", "enthalpy_of_homolysis_kj_per_mol": 294}